## Tautomeric equilibria, calculated (isolated molecules, 298.15 K, ±3 kJ/mol)

| tautomer A | tautomer B | ΔH (A to B) (kJ/mol) | ΔG (A to B) (kJ/mol) | B at equilibrium (%) |
| --- | --- | --- | --- | --- |
| CN(C)c1ccc2nc(C(=N)O)[nH]c2c1 | CN(C)c1ccc2nc(C(N)=O)[nH]c2c1 | -50 | -52 | >99 |
| CN(C)c1ccc2[nH]c(C(=N)O)nc2c1 | CN(C)c1ccc2nc(C(N)=O)[nH]c2c1 | -53 | -56 | >99 |
| CN(C)c1ccc2c(c1)=NC(C(=N)O)N=2 | CN(C)c1ccc2nc(C(N)=O)[nH]c2c1 | -193 | -194 | >99 |
| CN(C)c1ccc2c(c1)=NC(=C(N)O)N=2 | CN(C)c1ccc2nc(C(N)=O)[nH]c2c1 | -97 | -100 | >99 |